# Calculated conformers of O=C(NC1CCC1)c1nncc2c1CCNC2 (gas phase, atoms numbered as in the SMILES, hydrogens last, machine-learned potential, ±0.004 eV)

conformer: shape | relative energy (eV)
1: O1-C2-N3-C4 -2°; C2-N3-C4-C5 -125°; O1-C2-C8-N9 175° | 0.000
2: O1-C2-N3-C4 -2°; C2-N3-C4-C5 -115°; O1-C2-C8-N9 170° | 0.008
3: O1-C2-N3-C4 -1°; C2-N3-C4-C5 -133°; O1-C2-C8-N9 171° | 0.009
4: O1-C2-N3-C4 -1°; C2-N3-C4-C5 -53°; O1-C2-C8-N9 177° | 0.036
5: O1-C2-N3-C4 -2°; C2-N3-C4-C5 -78°; O1-C2-C8-N9 172° | 0.079